Vibrations of C=C[C@H](O)N/C=C\Br, C5H8BrNO, calculated (gas phase, harmonic)

Vibrational wavenumbers, cm⁻¹: 49, 58, 93, 121, 236, 292, 300, 387, 432, 486, 546, 603, 664, 669, 712, 753, 917, 947, 966, 999, 1019, 1110, 1156, 1164, 1238, 1271, 1319, 1331, 1371, 1410, 1457, 1495, 1696, 1704, 3007, 3163, 3165, 3184, 3261, 3262, 3555, 3836
Zero-point energy: 79.2 kcal/mol
Entropy at 298.15 K (vibrations below 60 cm^-1 counted as 60): 409.0 J/(mol K)
Rotational constants (GHz): 3.261, 0.523, 0.491